## Conformers (calculated, gas phase, atoms numbered as in the SMILES, hydrogens last, ±0.4 kJ/mol)

### CO[C@@](O)(COc1ccccc1)C(C)(C)C

conformer: shape | energy above the lowest (kJ/mol)
- 1: C1-O2-C3-O4 -60°; O2-C3-O4-H20 96°; O2-C3-C5-O6 -89°; C3-C5-O6-C7 -175°; C5-O6-C7-C8 -6° | 0.00
- 2: C1-O2-C3-O4 -63°; O2-C3-O4-H20 -63°; O2-C3-C5-O6 51°; C3-C5-O6-C7 -179°; C5-O6-C7-C8 0° | 1.12
- 3: C1-O2-C3-O4 -39°; O2-C3-O4-H20 139°; O2-C3-C5-O6 -155°; C3-C5-O6-C7 -179°; C5-O6-C7-C8 179° | 4.36
- 4: C1-O2-C3-O4 -14°; O2-C3-O4-H20 83°; O2-C3-C5-O6 -75°; C3-C5-O6-C7 108°; C5-O6-C7-C8 158° | 5.05

### C[Si](C)(C)NC(=O)NOC(F)(F)F

- 1: C1-Si2-N5-C6 -180°; Si2-N5-C6-O7 1°; N5-C6-N8-O9 -27°; C6-N8-O9-C10 127°; N8-O9-C10-F11 60° | 0.00
- 2: C1-Si2-N5-C6 179°; Si2-N5-C6-O7 2°; N5-C6-N8-O9 27°; C6-N8-O9-C10 86°; N8-O9-C10-F11 -61° | 11.55
- 3: C1-Si2-N5-C6 179°; Si2-N5-C6-O7 2°; N5-C6-N8-O9 -166°; C6-N8-O9-C10 -115°; N8-O9-C10-F11 59° | 16.48
- 4: C1-Si2-N5-C6 -52°; Si2-N5-C6-O7 151°; N5-C6-N8-O9 -173°; C6-N8-O9-C10 -116°; N8-O9-C10-F11 -62° | 23.23
- 5: C1-Si2-N5-C6 -180°; Si2-N5-C6-O7 -1°; N5-C6-N8-O9 170°; C6-N8-O9-C10 -87°; N8-O9-C10-F11 59° | 28.61

### C=CCNC(=O)CS

- 1: C1-C2-C3-N4 120°; C2-C3-N4-C5 117°; C3-N4-C5-O6 2°; N4-C5-C7-S8 17°; C5-C7-S8-H17 71° | 0.00
- 2: C1-C2-C3-N4 120°; C2-C3-N4-C5 116°; C3-N4-C5-O6 2°; N4-C5-C7-S8 -13°; C5-C7-S8-H17 -71° | 0.19
- 3: C1-C2-C3-N4 -121°; C2-C3-N4-C5 -128°; C3-N4-C5-O6 -1°; N4-C5-C7-S8 12°; C5-C7-S8-H17 73° | 0.34
- 4: C1-C2-C3-N4 -113°; C2-C3-N4-C5 86°; C3-N4-C5-O6 4°; N4-C5-C7-S8 19°; C5-C7-S8-H17 71° | 3.23
- 5: C1-C2-C3-N4 8°; C2-C3-N4-C5 -119°; C3-N4-C5-O6 3°; N4-C5-C7-S8 104°; C5-C7-S8-H17 54° | 7.33

### O[C@@H]1C[C@@H]1/C=C\CF

- 1: H9-O1-C2-C3 137°; C3-C4-C5-C6 -144°; C5-C6-C7-F8 88° | 0.00
- 2: H9-O1-C2-C3 146°; C3-C4-C5-C6 148°; C5-C6-C7-F8 -119° | 1.23
- 3: H9-O1-C2-C3 -74°; C3-C4-C5-C6 135°; C5-C6-C7-F8 125° | 3.60
- 4: H9-O1-C2-C3 55°; C3-C4-C5-C6 -133°; C5-C6-C7-F8 -124° | 8.83
- 5: H9-O1-C2-C3 34°; C3-C4-C5-C6 24°; C5-C6-C7-F8 -90° | 11.59

### O[C@@H]1C[C@H]1/C=C/CF

- 1: H9-O1-C2-C3 -77°; C3-C4-C5-C6 -17°; C5-C6-C7-F8 -119° | 0.00
- 2: H9-O1-C2-C3 152°; C3-C4-C5-C6 5°; C5-C6-C7-F8 120° | 0.08
- 3: H9-O1-C2-C3 150°; C3-C4-C5-C6 -4°; C5-C6-C7-F8 120° | 0.09
- 4: H9-O1-C2-C3 -77°; C3-C4-C5-C6 93°; C5-C6-C7-F8 119° | 2.60
- 5: H9-O1-C2-C3 146°; C3-C4-C5-C6 81°; C5-C6-C7-F8 -121° | 3.26

### NCc1cnccc1F

- 1: H10-N1-C2-C3 -55°; N1-C2-C3-C4 110° | 0.00
- 2: H10-N1-C2-C3 70°; N1-C2-C3-C4 14° | 3.33